Distorted molecules, computed positions (Å), displacements from the relaxed shape (Å), forces (eV/Å, ±0.009) and work on the way back, half of force times distance (eV). Atoms in the order of the SMILES, hydrogens last

CN(C)[C@@H](N)CCc1ccccc1:

{"atoms": ["C", "N", "C", "C", "N", "C", "C", "C", "C", "C", "C", "C", "C", "H", "H", "H", "H", "H", "H", "H", "H", "H", "H", "H", "H", "H", "H", "H", "H", "H", "H"],
 "positions": [[2.126, -1.71, -0.926], [0.966, -1.641, -0.15], [0.938, -2.916, 0.819], [-0.393, -1.194, -0.628], [-0.467, -2.136, -1.736], [-1.447, -0.842, 0.272], [-0.932, 0.109, 1.252], [-0.547, 1.62, 0.822], [-1.586, 2.402, 0.403], [-1.122, 3.681, -0.112], [0.081, 3.768, -0.297], [1.219, 3.03, 0.012], [0.826, 1.787, 0.704], [2.278, -2.254, -1.584], [2.112, -0.745, -1.296], [3.073, -1.857, -0.334], [0.804, -3.833, -0.124], [0.004, -2.909, 1.321], [1.671, -3.214, 1.287], [0.085, -0.215, -1.233], [-1.327, -1.641, -2.414], [-1.381, -2.872, -1.305], [-2.249, -0.594, -0.291], [-1.876, -1.927, 0.712], [-2.146, 0.188, 1.972], [-0.09, -0.278, 2.029], [-2.458, 2.06, 0.537], [-1.906, 4.44, -0.381], [0.647, 4.834, -0.691], [2.174, 3.206, 0.104], [1.512, 0.975, 0.979]],
 "displacements": [[0.03, -0.126, -0.07], [0.03, -0.049, -0.171], [0.136, -0.026, 0.159], [-0.129, -0.017, 0.065], [0.186, -0.005, 0.003], [-0.04, 0.029, 0.0], [0.104, -0.001, -0.136], [0.049, 0.176, -0.025], [-0.044, 0.018, -0.033], [0.028, 0.079, -0.005], [-0.12, -0.132, -0.051], [0.066, 0.059, -0.149], [0.069, 0.034, 0.002], [0.265, 0.063, 0.083], [-0.099, -0.152, -0.002], [0.085, -0.05, -0.063], [0.168, -0.131, -0.063], [0.023, -0.027, -0.054], [-0.046, -0.105, 0.079], [0.077, 0.036, -0.03], [-0.217, 0.012, 0.088], [-0.071, -0.059, 0.077], [-0.019, -0.134, 0.025], [-0.102, -0.123, 0.001], [-0.241, -0.062, -0.061], [0.148, 0.042, 0.037], [0.138, -0.099, -0.01], [-0.008, 0.12, 0.034], [0.139, -0.014, -0.025], [-0.032, 0.01, 0.046], [0.017, -0.047, -0.027]],
 "forces": [[-0.439, 8.854, 10.308], [-1.07, -2.493, 7.296], [-8.711, 1.689, -10.993], [8.097, 0.962, -5.152], [-9.399, -1.079, -1.326], [1.203, -4.949, 1.954], [-2.482, 2.477, 5.784], [-0.798, -5.495, 0.465], [7.835, 4.102, -0.924], [-12.439, -2.328, 1.37], [14.217, 7.406, -3.397], [-6.485, -6.286, 3.213], [0.847, 2.684, -1.953], [0.989, -9.831, -11.21], [1.057, 2.273, -1.392], [-1.047, 0.587, 0.293], [0.213, 1.885, 2.887], [-0.527, -0.071, 0.793], [7.782, -1.791, 4.81], [-1.82, -1.569, 1.501], [2.924, -1.427, 1.486], [3.398, 1.64, -1.4], [-2.505, 1.632, -1.612], [1.189, 2.649, -0.373], [3.676, 0.217, -1.317], [-2.204, 0.553, -2.089], [-6.688, -1.862, 0.761], [1.225, -0.678, 0.207], [-2.471, -2.221, 0.64], [4.727, 1.938, -0.678], [-0.291, 0.533, 0.048]],
 "work": [[0.925], [0.579], [1.488], [0.698], [0.873], [0.096], [0.524], [0.509], [0.12], [0.27], [1.255], [0.639], [-0.073], [0.644], [0.224], [0.068], [0.197], [0.027], [-0.105], [0.121], [0.26], [0.223], [0.106], [0.224], [0.41], [0.19], [0.373], [0.042], [0.164], [0.082], [0.016]]}

Sum of the work: 11.166 eV. Energy above the relaxed shape: 11.643 eV

C[C@@H]1C=CCC[C@H]1CO:

{"atoms": ["C", "C", "C", "C", "C", "C", "C", "C", "O", "H", "H", "H", "H", "H", "H", "H", "H", "H", "H", "H", "H", "H", "H"],
 "positions": [[-0.398, -0.969, -1.959], [0.419, -0.388, -0.902], [1.147, -1.436, -0.095], [0.874, -1.658, 1.285], [0.354, -0.481, 2.174], [-0.007, 0.746, 1.319], [-0.741, 0.394, -0.075], [-0.948, 1.779, -0.601], [-0.018, 2.467, -1.14], [-0.73, -0.25, -2.672], [-1.206, -1.597, -1.671], [0.317, -1.614, -2.665], [1.189, 0.21, -1.173], [1.51, -2.234, -0.64], [1.498, -2.426, 1.852], [-0.583, -0.882, 2.639], [1.01, -0.347, 3.067], [-0.402, 1.385, 1.999], [1.009, 1.253, 1.012], [-1.57, -0.127, 0.236], [-1.781, 2.243, 0.045], [-1.666, 1.512, -1.455], [0.398, 2.801, -0.35]],
 "displacements": [[-0.013, 0.056, 0.092], [0.068, 0.032, -0.044], [0.133, 0.078, -0.033], [-0.14, -0.07, 0.014], [-0.039, 0.058, 0.028], [-0.125, 0.013, -0.038], [-0.168, -0.023, -0.107], [0.113, 0.094, 0.055], [-0.011, -0.075, -0.068], [0.063, 0.004, 0.031], [-0.001, 0.065, 0.044], [0.025, 0.022, -0.018], [0.061, -0.035, 0.075], [0.004, 0.059, -0.006], [0.012, 0.009, 0.097], [-0.046, 0.039, 0.063], [-0.042, -0.019, 0.077], [0.09, -0.036, 0.052], [-0.062, 0.021, -0.141], [-0.106, 0.058, -0.019], [-0.038, 0.026, 0.03], [-0.053, 0.068, 0.107], [-0.047, -0.061, -0.059]],
 "forces": [[2.837, -2.33, -4.286], [-3.84, -1.302, 3.612], [-3.307, 0.031, 4.65], [2.789, 1.612, -1.293], [-0.826, -2.205, -0.648], [4.029, -2.195, -1.798], [7.187, 2.202, 3.445], [-10.225, -4.503, -1.659], [4.188, 3.032, -0.202], [-0.598, 0.815, -0.261], [-0.494, -0.428, 0.57], [-1.48, 0.796, 1.317], [1.655, 2.608, -1.543], [1.241, -1.495, -1.118], [-1.219, 0.667, -1.005], [0.355, 0.424, -0.244], [-0.132, 0.322, -0.962], [-2.146, 2.367, 1.396], [-1.562, -0.873, 0.49], [-2.124, -1.343, -0.33], [1.749, 0.319, -0.192], [0.55, 0.601, 0.307], [1.378, 0.879, -0.247]],
 "work": [[0.281], [0.231], [0.295], [0.261], [0.057], [0.232], [0.813], [0.835], [0.13], [0.021], [0.001], [0.022], [0.053], [0.038], [0.053], [0.008], [0.037], [0.103], [-0.005], [-0.077], [0.032], [-0.022], [0.052]]}

Sum of the work: 3.451 eV. Energy above the relaxed shape: 3.461 eV